Deprotonation enthalpies of O=C(O)c1csnn1, calculated (isolated molecules, 298.15 K, machine-learned potential, ±0.5 kcal/mol):

| ion formed | atom | deprotonation enthalpy (kcal/mol) |
| --- | --- | --- |
| O=C([O-])c1csnn1 | O | 333.2 |